**Proton affinities, calculated (isolated molecules, 298.15 K, ±2 kJ/mol)**

CC(C)(CN)CC(=O)O:

| ion formed | atom | proton affinity (kJ/mol) |
| --- | --- | --- |
| CC(C)(C[NH3+])CC(=O)O | N | 963.7 |

CC(C)(CN)CC(F)(F)F:

| ion formed | atom | proton affinity (kJ/mol) |
| --- | --- | --- |
| CC(C)(C[NH3+])CC(F)(F)F | N | 918.7 |

CC(C)(CN)CC1CC1:

| ion formed | atom | proton affinity (kJ/mol) |
| --- | --- | --- |
| CC(C)(C[NH3+])CC1CC1 | N | 950.4 |

CC(C)(CN)CC=O:

| ion formed | atom | proton affinity (kJ/mol) |
| --- | --- | --- |
| CC(C)(C[NH3+])CC=O | N | 963.0 |

CC(C)(CN)CCN:

| ion formed | atom | proton affinity (kJ/mol) |
| --- | --- | --- |
| CC(C)(C[NH3+])CCN | N | 1002.6 |
| CC(C)(CN)CC[NH3+] | N | 1001.6 |

CC(C)(CN)CCO:

| ion formed | atom | proton affinity (kJ/mol) |
| --- | --- | --- |
| CC(C)(C[NH3+])CCO | N | 969.3 |

CC(C)(CN)CCl:

| ion formed | atom | proton affinity (kJ/mol) |
| --- | --- | --- |
| CC(C)(C[NH3+])CCl | N | 929.6 |

CC(C)(CN)CS:

| ion formed | atom | proton affinity (kJ/mol) |
| --- | --- | --- |
| CC(C)(C[NH3+])CS | N | 930.9 |

CC(C)(CN)c1ccccc1:

| ion formed | atom | proton affinity (kJ/mol) |
| --- | --- | --- |
| CC(C)(C[NH3+])c1ccccc1 | N | 943.2 |

CC(C)(CO)C(F)(F)F:

| ion formed | atom | proton affinity (kJ/mol) |
| --- | --- | --- |
| CC(C)(C[OH2+])C(F)(F)F | O | 775.1 |

CC(C)(CO)CC(=O)O:

| ion formed | atom | proton affinity (kJ/mol) |
| --- | --- | --- |
| CC(C)(CO)CC(O)=[OH+] | O | 882.3 |

CC(C)(CO)CC(F)(F)F:

| ion formed | atom | proton affinity (kJ/mol) |
| --- | --- | --- |
| CC(C)(C[OH2+])CC(F)(F)F | O | 796.0 |